**Bonds broken and formed (calculated, gas phase, 298.15 K, bond dissociation enthalpies in kJ/mol, ±2 kJ/mol)**

CC(=O)OC(C)CCN + OO (hydrogen peroxide) -> CC(=O)OO (peracetic acid) + CC(O)CCN: ΔH -10.4 kJ/mol
  broken: O-C in CC(=O)OC(C)CCN 383.9, O-O in OO (hydrogen peroxide) 209.5
  formed: O-O in CC(=O)OO (peracetic acid) 191.6, C-O in CC(O)CCN 412.2

CCc1ccc(C(=O)OC)cn1 + [H][H] (hydrogen) -> CCc1ccc(C(=O)O)cn1 + C (methane): ΔH -93.8 kJ/mol
  broken: O-C in CCc1ccc(C(=O)OC)cn1 369.8, H-H in [H][H] (hydrogen) 435.4
  formed: O-H in CCc1ccc(C(=O)O)cn1 461.0, C-H in C (methane) 438.0